Computed vibrations of C=CCCC=C=Cc1ccc(C(F)(F)F)cc1, C14H13F3 (gas phase, harmonic):

Harmonic vibrations (cm^-1): 8, 27, 34, 54, 86, 89, 110, 151, 169, 203, 256, 282, 302, 331, 370, 402, 416, 421, 428, 482, 515, 584, 600, 618, 641, 646, 672, 711, 766, 769, 833, 843, 853, 862, 894, 903, 935, 942, 976, 977, 992, 1017, 1036, 1060, 1090, 1126, 1127, 1139, 1174, 1202, 1203, 1227, 1241, 1247, 1298, 1322, 1336, 1344, 1358, 1361, 1381, 1427, 1458, 1469, 1486, 1488, 1559, 1626, 1665, 1696, 2009, 3025, 3033, 3062, 3082, 3130, 3132, 3142, 3144, 3182, 3193, 3209, 3212, 3234
Zero-point energy: 146.0 kcal/mol
Entropy at 298.15 K (vibrations below 60 cm^-1 counted as 60): 539.7 J/(mol K)
Rotational constants (GHz): 1.074, 0.203, 0.190